Calculated molecules in contact (isolated molecules, best geometry found, against the relaxed molecules far apart, machine-learned potential, ±0.4 kJ/mol)

pair	interaction energy (kJ/mol)	closest contact
C=CN(C)C[SiH3] with chlorobenzene, Clc1ccccc1	-22	H···H 2.41 Å
methylammonium, C[NH3+] with carbon disulfide, S=C=S	-33	H···S 2.32 Å
C[C@@H](N)C#N with formaldehyde, C=O	-27	H···O 2.26 Å